Geometry and vibrations (computed, gas phase, Å, at the energy minimum):

**COCO/C=C\CCO, C6H12O3**

Harmonic vibrations (cm^-1): 48, 49, 70, 126, 139, 208, 227, 248, 289, 328, 418, 440, 551, 591, 696, 738, 852, 898, 927, 955, 997, 1015, 1092, 1114, 1116, 1153, 1185, 1197, 1225, 1255, 1275, 1280, 1342, 1358, 1367, 1415, 1446, 1460, 1484, 1489, 1504, 1521, 1529, 1532, 1717, 3020, 3022, 3037, 3044, 3062, 3094, 3101, 3112, 3158, 3187, 3208, 3789
Zero-point energy: 477 kJ/mol
Entropy at 298.15 K (vibrations below 60 cm^-1 counted as 60): 426.7 J/(mol K)
Rotational constants (GHz): 2.656, 0.997, 0.811

21
COCO/C=C\CCO
H -1.630 -0.477 -1.450
C 0.227 0.486 -1.843
H 2.931 1.875 -0.203
O -0.138 -1.085 -0.130
H 0.955 0.366 0.742
C 1.862 1.699 -0.348
H -0.590 -2.487 1.213
C -1.131 -1.899 0.469
H 2.122 -0.249 -1.184
C -0.587 -0.346 -1.198
H 2.217 1.057 -2.353
H -1.095 0.448 1.808
H -1.196 -0.982 2.865
H -2.633 0.029 2.592
C 1.669 0.699 -1.481
H 1.396 2.652 -0.607
O -2.158 -1.170 1.037
C -1.734 -0.372 2.135
H -1.588 -2.541 -0.283
H -0.201 1.048 -2.661
O 1.304 1.251 0.879

**COCO/C=C/CN, C5H11NO2**

Harmonic vibrations (cm^-1): 55, 74, 110, 138, 178, 213, 248, 271, 360, 415, 480, 541, 675, 818, 864, 896, 954, 966, 981, 1082, 1094, 1115, 1171, 1187, 1194, 1224, 1250, 1312, 1345, 1357, 1390, 1395, 1441, 1480, 1497, 1499, 1515, 1521, 1665, 1704, 3018, 3040, 3043, 3085, 3094, 3107, 3156, 3187, 3191, 3496, 3580
Zero-point energy: 435 kJ/mol
Entropy at 298.15 K (vibrations below 60 cm^-1 counted as 60): 404.1 J/(mol K)
Rotational constants (GHz): 3.676, 0.997, 0.873

19
COCO/C=C/CN
H 2.076 1.724 -1.455
C 2.719 0.447 0.665
O 1.971 -0.050 -0.431
H -1.504 1.678 0.284
H -1.863 -1.566 1.823
H -3.060 -0.049 0.340
H 0.900 0.485 -2.025
H -0.318 -0.965 -0.750
C -1.064 -0.285 -0.361
C 1.355 0.960 -1.157
C -0.781 1.001 -0.151
H -2.882 -1.279 -0.889
C -2.407 -0.851 -0.005
N -2.386 -1.895 1.022
H 3.202 -0.408 1.128
H 2.074 0.941 1.390
O 0.378 1.667 -0.428
H -1.888 -2.706 0.677
H 3.480 1.153 0.323

**COCO/C=C/OC(F)(F)F, C5H7F3O3**

Harmonic vibrations (cm^-1): 22, 45, 65, 92, 133, 175, 202, 237, 330, 356, 385, 448, 484, 525, 614, 635, 686, 715, 815, 902, 944, 955, 977, 1118, 1160, 1188, 1195, 1209, 1216, 1252, 1262, 1311, 1333, 1343, 1354, 1443, 1482, 1500, 1513, 1520, 1724, 3023, 3045, 3100, 3111, 3161, 3222, 3250
Zero-point energy: 340 kJ/mol
Entropy at 298.15 K (vibrations below 60 cm^-1 counted as 60): 444.5 J/(mol K)
Rotational constants (GHz): 2.259, 0.517, 0.478

18
COCO/C=C/OC(F)(F)F
H -2.240 1.128 1.730
H -2.582 0.685 -1.759
H -2.267 -0.673 -0.654
C -2.494 0.391 -0.718
C -1.298 0.977 1.201
C 2.821 -0.794 -1.078
C 1.152 -0.074 0.346
O -1.446 1.170 -0.161
H 0.625 -1.662 1.613
H -0.534 1.681 1.534
F 2.788 0.333 -1.794
O 2.439 -0.600 0.197
H 0.941 0.837 -0.188
O -0.911 -0.338 1.550
F 4.061 -1.245 -1.067
C 0.329 -0.727 1.163
F 2.053 -1.679 -1.713
H -3.436 0.591 -0.201

**COCO/C=C/P(C)C, C6H13O2P**

Harmonic vibrations (cm^-1): 43, 50, 89, 105, 152, 194, 200, 210, 235, 253, 269, 332, 360, 404, 513, 637, 692, 722, 808, 835, 850, 890, 934, 954, 968, 977, 984, 1105, 1173, 1186, 1199, 1249, 1265, 1314, 1328, 1345, 1365, 1439, 1466, 1468, 1477, 1480, 1482, 1500, 1515, 1521, 1656, 3018, 3023, 3025, 3042, 3094, 3110, 3110, 3111, 3128, 3129, 3154, 3156, 3194
Zero-point energy: 487 kJ/mol
Entropy at 298.15 K (vibrations below 60 cm^-1 counted as 60): 451.7 J/(mol K)
Rotational constants (GHz): 2.582, 0.609, 0.566

22
COCO/C=C/P(C)C
H 1.012 -3.466 1.533
C 1.346 -2.512 1.928
H -1.898 -0.550 -2.042
H 2.984 -0.557 1.847
H -0.381 1.566 1.847
H -1.663 2.558 -2.907
C 2.128 -0.445 1.180
O 1.613 -1.678 0.813
H 0.568 -2.086 2.561
H 2.408 0.064 0.258
C -2.542 0.088 -1.435
H -3.354 0.464 -2.058
P -1.619 1.508 -0.719
H -2.976 -0.507 -0.632
H 0.332 -0.102 -0.643
O 1.219 0.353 1.911
C -0.196 0.629 -0.041
H -0.353 1.363 -2.827
C -0.875 2.147 -2.275
H 2.251 -2.661 2.523
H -0.174 2.946 -2.043
C 0.170 0.875 1.222

**COCO/C=C\P(C)C, C6H13O2P**

Harmonic vibrations (cm^-1): 29, 40, 70, 117, 139, 192, 198, 208, 226, 242, 272, 296, 419, 463, 574, 658, 691, 728, 741, 746, 830, 893, 924, 928, 957, 970, 992, 1092, 1140, 1187, 1197, 1215, 1266, 1311, 1327, 1340, 1381, 1439, 1466, 1470, 1478, 1482, 1484, 1500, 1516, 1523, 1668, 3017, 3027, 3030, 3038, 3095, 3101, 3116, 3117, 3127, 3137, 3149, 3158, 3180
Zero-point energy: 486 kJ/mol
Entropy at 298.15 K (vibrations below 60 cm^-1 counted as 60): 452.4 J/(mol K)
Rotational constants (GHz): 2.703, 0.658, 0.638

22
COCO/C=C\P(C)C
H 1.538 0.797 1.611
C -0.112 -1.376 -0.020
C 0.618 0.046 -3.112
C -0.980 -0.642 0.676
H -3.096 1.287 1.605
H -2.111 0.708 2.965
H 0.022 0.048 -4.019
H 0.456 0.482 2.983
H 0.814 2.152 2.486
H 1.674 -2.539 -1.451
O 1.061 -0.835 -0.464
C -2.147 1.404 2.126
H 2.556 -1.002 -1.769
P -0.763 1.138 0.947
C 0.644 1.136 2.131
H -2.100 2.423 2.509
H 1.596 0.488 -3.318
H -1.869 -1.139 1.045
C 1.579 -1.465 -1.617
H 0.117 0.627 -2.338
O 0.760 -1.314 -2.722
H -0.258 -2.425 -0.253

**COCO/C=C/SC, C5H10O2S**

Harmonic vibrations (cm^-1): 53, 57, 105, 124, 158, 183, 208, 238, 316, 378, 410, 513, 643, 731, 813, 899, 950, 962, 971, 977, 998, 1108, 1177, 1187, 1200, 1250, 1281, 1344, 1349, 1355, 1440, 1474, 1480, 1490, 1500, 1514, 1521, 1654, 3019, 3043, 3045, 3095, 3111, 3137, 3146, 3156, 3190, 3209
Zero-point energy: 390 kJ/mol
Entropy at 298.15 K (vibrations below 60 cm^-1 counted as 60): 418.9 J/(mol K)
Rotational constants (GHz): 3.391, 0.780, 0.690

18
COCO/C=C/SC
C -0.473 0.174 -1.385
H 2.285 1.802 -1.049
H 0.443 -1.216 -0.066
H 2.077 0.013 -1.113
C -2.197 -2.484 0.618
S -1.554 -2.251 -1.052
H 1.223 1.902 2.313
H -2.908 -3.306 0.574
C 1.663 0.955 -0.755
H -1.321 0.399 -2.016
H -2.702 -1.586 0.964
H 1.873 2.873 0.973
O 1.577 0.852 0.625
O 0.421 1.198 -1.382
H -1.393 -2.746 1.301
H 0.174 2.348 0.949
C 1.185 2.068 1.241
C -0.371 -0.995 -0.742